Bond strengths (calculated, isolated molecules, 298.15 K, from a machine-learned potential, ±0.5 kcal/mol):

**ClC12CCC1COC2**

bond	radicals formed	bond dissociation enthalpy (kcal/mol)
C-H	ClC12CC[C]1COC2 + [H] (hydrogen atom)	104.8
C-H	ClC12C[CH]C1COC2 + [H] (hydrogen atom)	100.5
C-H	ClC12[CH]CC1COC2 + [H] (hydrogen atom)	99.7
C-H	ClC12CCC1[CH]OC2 + [H] (hydrogen atom)	95.6
C-H	ClC12[CH]OCC1CC2 + [H] (hydrogen atom)	93.5
C-Cl	[Cl] (chlorine atom) + C1CC2COC[C]12	90.9

**CCC(C)CCCO**

bond	radicals formed	bond dissociation enthalpy (kcal/mol)
O-H	CCC(C)CCC[O] + [H] (hydrogen atom)	104.8
C-H	[CH2]C(CC)CCCO + [H] (hydrogen atom)	101.1
C-H	[CH2]CC(C)CCCO + [H] (hydrogen atom)	100.8
C-H	C[CH]C(C)CCCO + [H] (hydrogen atom)	98.7
C-H	CCC(C)C[CH]CO + [H] (hydrogen atom)	98.6
C-H	CCC(C)[CH]CCO + [H] (hydrogen atom)	98.1
C-H	CC[C](C)CCCO + [H] (hydrogen atom)	96.9
C-H	CCC(C)CC[CH]O + [H] (hydrogen atom)	95.0
C-O	[CH2]CCC(C)CC + [OH] (hydroxyl radical)	94.1
C-C	[CH3] (methyl radical) + [CH2]C(C)CCCO	88.9
C-C	[CH2]C(C)CC + [CH2]CO	88.7
C-C	CC[CH]CCCO + [CH3] (methyl radical)	87.7
C-C	C[CH]CC + [CH2]CCO	86.7
C-C	[CH2]C (ethyl radical) + C[CH]CCCO	86.2
C-C	[CH2]CC(C)CC + [CH2]O	86.0

**CSc1ccc(C#N)s1**

bond	radicals formed	bond dissociation enthalpy (kcal/mol)
C-C	CSc1cc[c]s1 + [C]#N	135.8
C-H	CSc1[c]cc(C#N)s1 + [H] (hydrogen atom)	116.8
C-H	CSc1c[c]c(C#N)s1 + [H] (hydrogen atom)	116.8
C-H	[CH2]Sc1ccc(C#N)s1 + [H] (hydrogen atom)	94.6
C-S	C[S] + N#Cc1cc[c]s1	90.9
C-S	[CH3] (methyl radical) + N#Cc1ccc([S])s1	63.2

**CCC1CC1C(N)=O**

bond	radicals formed	bond dissociation enthalpy (kcal/mol)
N-H	CCC1CC1C([NH])=O + [H] (hydrogen atom)	112.2
C-H	CCC1[CH]C1C(N)=O + [H] (hydrogen atom)	110.3
C-H	CCC1C[C]1C(N)=O + [H] (hydrogen atom)	107.1
C-H	CC[C]1CC1C(N)=O + [H] (hydrogen atom)	106.1
C-H	[CH2]CC1CC1C(N)=O + [H] (hydrogen atom)	101.6
C-C	CCC1[CH]C1 + N[C]=O	99.1
C-C	[CH2]C (ethyl radical) + NC(=O)C1[CH]C1	98.8
C-N	CCC1CC1[C]=O + [NH2] (amino radical)	98.6
C-H	C[CH]C1CC1C(N)=O + [H] (hydrogen atom)	96.8
C-C	[CH3] (methyl radical) + [CH2]C1CC1C(N)=O	86.8